Computed proton affinities (gas phase, 298.15 K, ±0.7 kcal/mol):

**O=C(Nc1cncnc1)c1ccc2c(c1)CCC2**

ion formed: atom; proton affinity (kcal/mol)
O=C(Nc1cnc[nH+]c1)c1ccc2c(c1)CCC2: N; 222.9
[OH+]=C(Nc1cncnc1)c1ccc2c(c1)CCC2: O; 211.7

**O=C(Nc1cnco1)c1cccc2ccncc12**

O=C(Nc1cnco1)c1cccc2cc[nH+]cc12: N; 228.3
O=C(Nc1c[nH+]co1)c1cccc2ccncc12: N; 216.5
[OH+]=C(Nc1cnco1)c1cccc2ccncc12: O; 207.2